Calculated conformers (gas phase, atoms numbered as in the SMILES, hydrogens last, from a machine-learned potential, ±0.4 kJ/mol)

**CCCOc1cccc(C(F)(F)F)c1**

conformer	shape	relative energy (kJ/mol)
1	C1-C2-C3-O4 -63°; C2-C3-O4-C5 179°; C3-O4-C5-C6 -179°; C8-C9-C10-F11 28°	0.00
2	C1-C2-C3-O4 180°; C2-C3-O4-C5 180°; C3-O4-C5-C6 180°; C8-C9-C10-F11 -91°	0.57
3	C1-C2-C3-O4 63°; C2-C3-O4-C5 -180°; C3-O4-C5-C6 -1°; C8-C9-C10-F11 28°	1.23
4	C1-C2-C3-O4 180°; C2-C3-O4-C5 180°; C3-O4-C5-C6 0°; C8-C9-C10-F11 29°	1.85
5	C1-C2-C3-O4 -60°; C2-C3-O4-C5 -79°; C3-O4-C5-C6 179°; C8-C9-C10-F11 151°	4.54

**O=C(O)/C=C(\c1cccs1)C1CC1**

conformer	shape	relative energy (kJ/mol)
1	O1-C2-O3-H14 0°; O1-C2-C4-C5 8°; C4-C5-C6-C7 -33°; C4-C5-C11-C12 -93°	0.00
2	O1-C2-O3-H14 -1°; O1-C2-C4-C5 154°; C4-C5-C6-C7 -40°; C4-C5-C11-C12 -93°	4.79
3	O1-C2-O3-H14 1°; O1-C2-C4-C5 -152°; C4-C5-C6-C7 43°; C4-C5-C11-C12 -101°	11.12
4	O1-C2-O3-H14 179°; O1-C2-C4-C5 -164°; C4-C5-C6-C7 -109°; C4-C5-C11-C12 20°	17.26

**NCC[C@H](F)C(N)=O**

conformer	shape	relative energy (kJ/mol)
1	H9-N1-C2-C3 171°; N1-C2-C3-C4 -62°; C2-C3-C4-F5 -65°; C3-C4-C6-N7 120°; C4-C6-N7-H16 4°	0.00
2	H9-N1-C2-C3 179°; N1-C2-C3-C4 55°; C2-C3-C4-F5 52°; C3-C4-C6-N7 136°; C4-C6-N7-H16 -21°	0.89
3	H9-N1-C2-C3 67°; N1-C2-C3-C4 179°; C2-C3-C4-F5 -63°; C3-C4-C6-N7 116°; C4-C6-N7-H16 2°	4.38
4	H9-N1-C2-C3 -167°; N1-C2-C3-C4 -83°; C2-C3-C4-F5 -171°; C3-C4-C6-N7 103°; C4-C6-N7-H16 7°; hydrogen bond N1-H···O8 2.09 Å	4.95
5	H9-N1-C2-C3 -61°; N1-C2-C3-C4 179°; C2-C3-C4-F5 -65°; C3-C4-C6-N7 117°; C4-C6-N7-H16 179°	4.97

**C=C(COC)CO/C=C/c1ccc(F)cc1**

conformer	shape	relative energy (kJ/mol)
1	C1-C2-C3-O4 -126°; C2-C3-O4-C5 69°; C1-C2-C6-O7 -2°; C2-C6-O7-C8 178°; C6-O7-C8-C9 1°	0.00
2	C1-C2-C3-O4 109°; C2-C3-O4-C5 -77°; C1-C2-C6-O7 -15°; C2-C6-O7-C8 -80°; C6-O7-C8-C9 1°	0.11
3	C1-C2-C3-O4 117°; C2-C3-O4-C5 178°; C1-C2-C6-O7 -16°; C2-C6-O7-C8 -79°; C6-O7-C8-C9 4°	0.62
4	C1-C2-C3-O4 -122°; C2-C3-O4-C5 69°; C1-C2-C6-O7 -120°; C2-C6-O7-C8 -179°; C6-O7-C8-C9 1°	1.05
5	C1-C2-C3-O4 -9°; C2-C3-O4-C5 -83°; C1-C2-C6-O7 121°; C2-C6-O7-C8 179°; C6-O7-C8-C9 0°	3.84

**NC(=O)[C@H]1[C@H](F)[C@H]2SCSC[C@@H]2[C@@H]1B(O)OC(F)F**

conformer	shape	relative energy (kJ/mol)
1	H20-N1-C2-O3 -5°; N1-C2-C4-C5 29°; C12-C13-B14-O15 178°; C13-B14-O15-H31 0°; C13-B14-O16-C17 -178°; C5 on C7 equatorial; C13 on C12 equatorial; hydrogen bond O15-H···O3 1.78 Å	0.00
2	H20-N1-C2-O3 -176°; N1-C2-C4-C5 40°; C12-C13-B14-O15 -58°; C13-B14-O15-H31 -178°; C13-B14-O16-C17 3°; C5 on C7 equatorial; C13 on C12 equatorial	11.20
3	H20-N1-C2-O3 2°; N1-C2-C4-C5 53°; C12-C13-B14-O15 -93°; C13-B14-O15-H31 -177°; C13-B14-O16-C17 -171°; C5 on C7 equatorial; C13 on C12 equatorial	19.48
4	H20-N1-C2-O3 172°; N1-C2-C4-C5 62°; C12-C13-B14-O15 -92°; C13-B14-O15-H31 -2°; C13-B14-O16-C17 -174°; C5 on C7 equatorial; C13 on C12 equatorial	26.25

**NC(=O)[C@H]1[C@@H](F)[C@H]2SCSC[C@H]2[C@@H]1B(O)OC(F)F**

conformer	shape	relative energy (kJ/mol)
1	H20-N1-C2-O3 159°; N1-C2-C4-C5 15°; C12-C13-B14-O15 -56°; C13-B14-O15-H31 -180°; C13-B14-O16-C17 6°; C5 on C7 axial; C13 on C12 equatorial	0.00
2	H20-N1-C2-O3 159°; N1-C2-C4-C5 26°; C12-C13-B14-O15 -59°; C13-B14-O15-H31 -180°; C13-B14-O16-C17 12°	7.25
3	H20-N1-C2-O3 158°; N1-C2-C4-C5 19°; C12-C13-B14-O15 115°; C13-B14-O15-H31 10°; C13-B14-O16-C17 -177°	10.18
4	H20-N1-C2-O3 158°; N1-C2-C4-C5 9°; C12-C13-B14-O15 110°; C13-B14-O15-H31 177°; C13-B14-O16-C17 173°	16.16
5	H20-N1-C2-O3 -162°; N1-C2-C4-C5 -73°; C12-C13-B14-O15 -75°; C13-B14-O15-H31 179°; C13-B14-O16-C17 -2°; C5 on C7 equatorial; C13 on C12 axial	16.51